**Calculated geometry (gas phase, Å, at the energy minimum)**

O=Cc1ccccc1[N+](=O)[O-], C7H5NO3

16
C7H5NO3
O 2.9893 0.9565 0.5467
C 2.1789 0.6097 -0.2796
C 0.7932 0.2054 0.1150
C 0.5939 -0.1858 1.4390
C -0.6422 -0.6442 1.8714
C -1.7054 -0.7351 0.9784
C -1.5328 -0.3601 -0.3469
C -0.2951 0.1123 -0.7528
N -0.1842 0.5684 -2.1436
O 0.6108 1.4691 -2.3791
O -0.9049 0.0343 -2.9713
H 2.4435 0.5379 -1.3397
H 1.4368 -0.1245 2.1121
H -0.7756 -0.9375 2.9023
H -2.6686 -1.0929 1.3110
H -2.3376 -0.4135 -1.0631

Rotational constants (GHz): 1.413, 1.230, 0.673

C#CCC(=S)OCCN, C6H9NOS

18
C6H9NOS
C 1.9966 -2.4506 0.1620
C 1.9266 -1.5326 -0.6142
C 1.8208 -0.4271 -1.5639
C 0.4360 0.1856 -1.5864
S -0.4103 0.4663 -2.9473
O 0.0537 0.4760 -0.3528
C -1.2611 1.0218 -0.1447
C -1.4266 1.1374 1.3470
N -1.4004 -0.1913 1.9453
H 2.0617 -3.2649 0.8398
H 2.5252 0.3602 -1.2852
H 2.0670 -0.7585 -2.5684
H -1.9895 0.3378 -0.5773
H -1.3270 1.9850 -0.6488
H -0.6594 1.8178 1.7332
H -2.3990 1.5909 1.5405
H -0.5010 -0.6228 1.7737
H -1.5135 -0.1310 2.9475

Rotational constants (GHz): 1.426, 1.106, 0.669

CC(C)[C@@](C)(CO)c1cnncc1[N+](=O)[O-], C10H15N3O3

31
C10H15N3O3
C -0.1826 -2.3177 0.5311
C -0.1675 -1.3510 -0.6499
C 0.4293 -2.0498 -1.8703
C 0.5414 -0.0032 -0.3192
C 2.0450 -0.1971 -0.0802
C 0.4069 0.9582 -1.5082
O 0.8437 2.2405 -1.0841
C -0.1084 0.6196 0.9155
C 0.4942 0.5198 2.1832
N 0.0274 1.0212 3.3204
N -1.1081 1.7175 3.3172
C -1.7406 1.8804 2.1665
C -1.2872 1.3370 0.9686
N -2.1519 1.5941 -0.1865
O -2.2602 2.7541 -0.5495
O -2.7357 0.6375 -0.6764
H -0.7139 -3.2259 0.2494
H -0.6852 -1.8995 1.4018
H 0.8259 -2.6099 0.8261
H -1.2043 -1.1026 -0.8821
H -0.1492 -2.9470 -2.0872
H 1.4583 -2.3607 -1.6906
H 0.4100 -1.4269 -2.7627
H 2.5211 -0.4943 -1.0121
H 2.2609 -0.9656 0.6586
H 2.5009 0.7372 0.2419
H 1.0374 0.5924 -2.3203
H -0.6180 0.9894 -1.8808
H 0.5330 2.8963 -1.7098
H 1.4284 -0.0077 2.2957
H -2.6509 2.4635 2.1939

Rotational constants (GHz): 0.692, 0.506, 0.417

COCN1CC[C@@H]2C[C@H](N)[C@@H]2C1, C9H18N2O

30
C9H18N2O
C 1.2943 -0.4816 3.8288
O 0.7929 -0.5146 2.5147
C -0.0122 0.6282 2.2437
N -0.5238 0.6079 0.9185
C -1.4055 -0.5288 0.6646
C -2.1906 -0.2907 -0.6146
C -1.2922 0.0962 -1.7745
C -0.3354 -0.9230 -2.4361
C 0.6585 0.2346 -2.6302
N 2.0671 -0.0874 -2.6458
C -0.0590 0.9802 -1.4616
C 0.5269 0.6603 -0.0943
H 0.4829 -0.4452 4.5632
H 1.9426 0.3868 3.9859
H 1.8717 -1.3884 3.9833
H 0.5930 1.5317 2.3812
H -0.8490 0.6489 2.9512
H -0.8267 -1.4600 0.5999
H -2.0874 -0.6295 1.5096
H -2.8968 0.5210 -0.4308
H -2.7719 -1.1811 -0.8658
H -1.8833 0.5728 -2.5576
H 0.0504 -1.6428 -1.7123
H -0.6773 -1.4575 -3.3197
H 0.4243 0.7520 -3.5614
H 2.6323 0.7405 -2.7768
H 2.3545 -0.5163 -1.7766
H -0.1974 2.0561 -1.5676
H 1.2494 1.4255 0.1936
H 1.0674 -0.2957 -0.1126

Rotational constants (GHz): 1.567, 0.583, 0.482